Bond dissociation enthalpies, computed (gas phase, 298.15 K, from a machine-learned potential, ±0.02 eV)

**C=CC(COC)OC(C)=O**

{"bond": "C-C", "radicals_formed": "C=C[CH]OC(C)=O + [CH2]OC", "bond_dissociation_enthalpy_ev": 3.056}
{"bond": "C-O", "radicals_formed": "C=C[CH]COC + CC([O])=O", "bond_dissociation_enthalpy_ev": 3.260}
{"bond": "C-O", "radicals_formed": "C=CC(C[O])OC(C)=O + [CH3]", "bond_dissociation_enthalpy_ev": 3.633}
{"bond": "C-H", "radicals_formed": "C=C[C](COC)OC(C)=O + [H]", "bond_dissociation_enthalpy_ev": 3.698}
{"bond": "C-O", "radicals_formed": "[CH2]C(C=C)OC(C)=O + C[O]", "bond_dissociation_enthalpy_ev": 3.733}
{"bond": "C-C", "radicals_formed": "C=CC(COC)O[C]=O + [CH3]", "bond_dissociation_enthalpy_ev": 4.084}
{"bond": "C-H", "radicals_formed": "C=CC([CH]OC)OC(C)=O + [H]", "bond_dissociation_enthalpy_ev": 4.121}
{"bond": "C-H", "radicals_formed": "[CH2]OCC(C=C)OC(C)=O + [H]", "bond_dissociation_enthalpy_ev": 4.188}
{"bond": "C-H", "radicals_formed": "[CH2]C(=O)OC(C=C)COC + [H]", "bond_dissociation_enthalpy_ev": 4.276}
{"bond": "C-O", "radicals_formed": "C=CC([O])COC + C[C]=O", "bond_dissociation_enthalpy_ev": 4.298}
{"bond": "C-C", "radicals_formed": "[CH]=C + COC[CH]OC(C)=O", "bond_dissociation_enthalpy_ev": 4.313}
{"bond": "C-H", "radicals_formed": "C=[C]C(COC)OC(C)=O + [H]", "bond_dissociation_enthalpy_ev": 4.748}
{"bond": "C-H", "radicals_formed": "[CH]=CC(COC)OC(C)=O + [H]", "bond_dissociation_enthalpy_ev": 4.833}

**C=CC(Cc1ccccc1)OC(=O)CC(=C)C**

{"bond": "C-C", "radicals_formed": "C=C[CH]OC(=O)CC(=C)C + [CH2]c1ccccc1", "bond_dissociation_enthalpy_ev": 2.807}
{"bond": "C-O", "radicals_formed": "C=C[CH]Cc1ccccc1 + C=C(C)CC([O])=O", "bond_dissociation_enthalpy_ev": 3.368}
{"bond": "C-C", "radicals_formed": "C=CC(Cc1ccccc1)O[C]=O + [CH2]C(=C)C", "bond_dissociation_enthalpy_ev": 3.509}
{"bond": "C-H", "radicals_formed": "C=CC(Cc1ccccc1)OC(=O)[CH]C(=C)C + [H]", "bond_dissociation_enthalpy_ev": 3.708}
{"bond": "C-H", "radicals_formed": "C=C[C](Cc1ccccc1)OC(=O)CC(=C)C + [H]", "bond_dissociation_enthalpy_ev": 3.753}
{"bond": "C-H", "radicals_formed": "[CH2]C(=C)CC(=O)OC(C=C)Cc1ccccc1 + [H]", "bond_dissociation_enthalpy_ev": 3.883}
{"bond": "C-H", "radicals_formed": "C=CC([CH]c1ccccc1)OC(=O)CC(=C)C + [H]", "bond_dissociation_enthalpy_ev": 3.933}
{"bond": "C-C", "radicals_formed": "[CH2]C(=O)OC(C=C)Cc1ccccc1 + C=[C]C", "bond_dissociation_enthalpy_ev": 4.155}
{"bond": "C-C", "radicals_formed": "[CH]=C + C=C(C)CC(=O)O[CH]Cc1ccccc1", "bond_dissociation_enthalpy_ev": 4.344}
{"bond": "C-O", "radicals_formed": "C=CC([O])Cc1ccccc1 + C=C(C)C[C]=O", "bond_dissociation_enthalpy_ev": 4.411}
{"bond": "C-C", "radicals_formed": "C=[C]CC(=O)OC(C=C)Cc1ccccc1 + [CH3]", "bond_dissociation_enthalpy_ev": 4.433}
{"bond": "C-C", "radicals_formed": "[CH2]C(C=C)OC(=O)CC(=C)C + [c]1ccccc1", "bond_dissociation_enthalpy_ev": 4.601}
{"bond": "C-H", "radicals_formed": "C=[C]C(Cc1ccccc1)OC(=O)CC(=C)C + [H]", "bond_dissociation_enthalpy_ev": 4.757}
{"bond": "C-H", "radicals_formed": "[CH]=CC(Cc1ccccc1)OC(=O)CC(=C)C + [H]", "bond_dissociation_enthalpy_ev": 4.841}
{"bond": "C-H", "radicals_formed": "[CH]=C(C)CC(=O)OC(C=C)Cc1ccccc1 + [H]", "bond_dissociation_enthalpy_ev": 4.870}
{"bond": "C-H", "radicals_formed": "C=CC(Cc1[c]cccc1)OC(=O)CC(=C)C + [H]", "bond_dissociation_enthalpy_ev": 4.877}
{"bond": "C-H", "radicals_formed": "C=CC(Cc1c[c]ccc1)OC(=O)CC(=C)C + [H]", "bond_dissociation_enthalpy_ev": 4.883}
{"bond": "C-H", "radicals_formed": "C=CC(Cc1cc[c]cc1)OC(=O)CC(=C)C + [H]", "bond_dissociation_enthalpy_ev": 4.893}

**C=CC(Cc1ccccc1)OC(=O)CCC(=O)O**

{"bond": "C-C", "radicals_formed": "C=C[CH]OC(=O)CCC(=O)O + [CH2]c1ccccc1", "bond_dissociation_enthalpy_ev": 2.748}
{"bond": "C-O", "radicals_formed": "C=C[CH]Cc1ccccc1 + [O]C(=O)CCC(=O)O", "bond_dissociation_enthalpy_ev": 3.373}
{"bond": "C-C", "radicals_formed": "[CH2]C(=O)OC(C=C)Cc1ccccc1 + [CH2]C(=O)O", "bond_dissociation_enthalpy_ev": 3.633}
{"bond": "C-H", "radicals_formed": "C=C[C](Cc1ccccc1)OC(=O)CCC(=O)O + [H]", "bond_dissociation_enthalpy_ev": 3.752}
{"bond": "C-H", "radicals_formed": "C=CC([CH]c1ccccc1)OC(=O)CCC(=O)O + [H]", "bond_dissociation_enthalpy_ev": 3.903}
{"bond": "C-C", "radicals_formed": "[CH2]CC(=O)OC(C=C)Cc1ccccc1 + O=[C]O", "bond_dissociation_enthalpy_ev": 4.077}
{"bond": "C-C", "radicals_formed": "C=CC(Cc1ccccc1)O[C]=O + [CH2]CC(=O)O", "bond_dissociation_enthalpy_ev": 4.091}
{"bond": "C-H", "radicals_formed": "C=CC(Cc1ccccc1)OC(=O)[CH]CC(=O)O + [H]", "bond_dissociation_enthalpy_ev": 4.155}
{"bond": "C-H", "radicals_formed": "C=CC(Cc1ccccc1)OC(=O)C[CH]C(=O)O + [H]", "bond_dissociation_enthalpy_ev": 4.183}
{"bond": "C-C", "radicals_formed": "[CH]=C + O=C(O)CCC(=O)O[CH]Cc1ccccc1", "bond_dissociation_enthalpy_ev": 4.341}
{"bond": "C-O", "radicals_formed": "C=CC([O])Cc1ccccc1 + O=[C]CCC(=O)O", "bond_dissociation_enthalpy_ev": 4.426}
{"bond": "C-C", "radicals_formed": "[CH2]C(C=C)OC(=O)CCC(=O)O + [c]1ccccc1", "bond_dissociation_enthalpy_ev": 4.540}
{"bond": "C-H", "radicals_formed": "C=[C]C(Cc1ccccc1)OC(=O)CCC(=O)O + [H]", "bond_dissociation_enthalpy_ev": 4.771}
{"bond": "O-H", "radicals_formed": "C=CC(Cc1ccccc1)OC(=O)CCC([O])=O + [H]", "bond_dissociation_enthalpy_ev": 4.783}
{"bond": "C-O", "radicals_formed": "C=CC(Cc1ccccc1)OC(=O)CC[C]=O + [OH]", "bond_dissociation_enthalpy_ev": 4.783}
{"bond": "C-H", "radicals_formed": "[CH]=CC(Cc1ccccc1)OC(=O)CCC(=O)O + [H]", "bond_dissociation_enthalpy_ev": 4.849}
{"bond": "C-H", "radicals_formed": "C=CC(Cc1c[c]ccc1)OC(=O)CCC(=O)O + [H]", "bond_dissociation_enthalpy_ev": 4.889}
{"bond": "C-H", "radicals_formed": "C=CC(Cc1[c]cccc1)OC(=O)CCC(=O)O + [H]", "bond_dissociation_enthalpy_ev": 4.894}
{"bond": "C-H", "radicals_formed": "C=CC(Cc1cc[c]cc1)OC(=O)CCC(=O)O + [H]", "bond_dissociation_enthalpy_ev": 4.902}

**C=CC(Cl)OC(=O)CC**

{"bond": "C-Cl", "radicals_formed": "C=C[CH]OC(=O)CC + [Cl]", "bond_dissociation_enthalpy_ev": 2.947}
{"bond": "C-O", "radicals_formed": "C=C[CH]Cl + CCC([O])=O", "bond_dissociation_enthalpy_ev": 3.172}
{"bond": "C-C", "radicals_formed": "[CH2]C(=O)OC(Cl)C=C + [CH3]", "bond_dissociation_enthalpy_ev": 3.763}
{"bond": "C-H", "radicals_formed": "C=C[C](Cl)OC(=O)CC + [H]", "bond_dissociation_enthalpy_ev": 3.766}
{"bond": "C-H", "radicals_formed": "C=CC(Cl)OC(=O)[CH]C + [H]", "bond_dissociation_enthalpy_ev": 4.052}
{"bond": "C-C", "radicals_formed": "C=CC(Cl)O[C]=O + [CH2]C", "bond_dissociation_enthalpy_ev": 4.112}
{"bond": "C-O", "radicals_formed": "C=CC([O])Cl + CC[C]=O", "bond_dissociation_enthalpy_ev": 4.270}
{"bond": "C-C", "radicals_formed": "[CH]=C + CCC(=O)O[CH]Cl", "bond_dissociation_enthalpy_ev": 4.343}
{"bond": "C-H", "radicals_formed": "[CH2]CC(=O)OC(Cl)C=C + [H]", "bond_dissociation_enthalpy_ev": 4.422}
{"bond": "C-H", "radicals_formed": "C=[C]C(Cl)OC(=O)CC + [H]", "bond_dissociation_enthalpy_ev": 4.767}
{"bond": "C-H", "radicals_formed": "[CH]=CC(Cl)OC(=O)CC + [H]", "bond_dissociation_enthalpy_ev": 4.855}

**C=CC(Cl)OC(=O)CNC(C)=O**

{"bond": "C-Cl", "radicals_formed": "C=C[CH]OC(=O)CNC(C)=O + [Cl]", "bond_dissociation_enthalpy_ev": 2.984}
{"bond": "C-O", "radicals_formed": "C=C[CH]Cl + CC(=O)NCC([O])=O", "bond_dissociation_enthalpy_ev": 3.241}
{"bond": "C-H", "radicals_formed": "C=CC(Cl)OC(=O)[CH]NC(C)=O + [H]", "bond_dissociation_enthalpy_ev": 3.623}
{"bond": "C-H", "radicals_formed": "C=C[C](Cl)OC(=O)CNC(C)=O + [H]", "bond_dissociation_enthalpy_ev": 3.771}
{"bond": "C-C", "radicals_formed": "C=CC(Cl)O[C]=O + [CH2]NC(C)=O", "bond_dissociation_enthalpy_ev": 3.817}
{"bond": "C-C", "radicals_formed": "C=CC(Cl)OC(=O)CN[C]=O + [CH3]", "bond_dissociation_enthalpy_ev": 3.878}
{"bond": "C-N", "radicals_formed": "[CH2]C(=O)OC(Cl)C=C + CC([NH])=O", "bond_dissociation_enthalpy_ev": 3.973}
{"bond": "C-N", "radicals_formed": "C=CC(Cl)OC(=O)C[NH] + C[C]=O", "bond_dissociation_enthalpy_ev": 4.194}
{"bond": "C-H", "radicals_formed": "[CH2]C(=O)NCC(=O)OC(Cl)C=C + [H]", "bond_dissociation_enthalpy_ev": 4.272}
{"bond": "C-O", "radicals_formed": "C=CC([O])Cl + CC(=O)NC[C]=O", "bond_dissociation_enthalpy_ev": 4.311}
{"bond": "C-C", "radicals_formed": "[CH]=C + CC(=O)NCC(=O)O[CH]Cl", "bond_dissociation_enthalpy_ev": 4.369}
{"bond": "N-H", "radicals_formed": "C=CC(Cl)OC(=O)C[N]C(C)=O + [H]", "bond_dissociation_enthalpy_ev": 4.715}
{"bond": "C-H", "radicals_formed": "C=[C]C(Cl)OC(=O)CNC(C)=O + [H]", "bond_dissociation_enthalpy_ev": 4.779}
{"bond": "C-H", "radicals_formed": "[CH]=CC(Cl)OC(=O)CNC(C)=O + [H]", "bond_dissociation_enthalpy_ev": 4.858}

**C=CC(Cl)OC(=O)Cc1cccs1**

{"bond": "C-Cl", "radicals_formed": "C=C[CH]OC(=O)Cc1cccs1 + [Cl]", "bond_dissociation_enthalpy_ev": 2.963}
{"bond": "C-O", "radicals_formed": "C=C[CH]Cl + [O]C(=O)Cc1cccs1", "bond_dissociation_enthalpy_ev": 3.175}
{"bond": "C-C", "radicals_formed": "C=CC(Cl)O[C]=O + [CH2]c1cccs1", "bond_dissociation_enthalpy_ev": 3.410}
{"bond": "C-H", "radicals_formed": "C=CC(Cl)OC(=O)[CH]c1cccs1 + [H]", "bond_dissociation_enthalpy_ev": 3.467}
{"bond": "C-H", "radicals_formed": "C=C[C](Cl)OC(=O)Cc1cccs1 + [H]", "bond_dissociation_enthalpy_ev": 3.751}
{"bond": "C-O", "radicals_formed": "C=CC([O])Cl + O=[C]Cc1cccs1", "bond_dissociation_enthalpy_ev": 4.266}
{"bond": "C-C", "radicals_formed": "[CH]=C + O=C(Cc1cccs1)O[CH]Cl", "bond_dissociation_enthalpy_ev": 4.374}
{"bond": "C-C", "radicals_formed": "[CH2]C(=O)OC(Cl)C=C + [c]1cccs1", "bond_dissociation_enthalpy_ev": 4.463}
{"bond": "C-H", "radicals_formed": "C=[C]C(Cl)OC(=O)Cc1cccs1 + [H]", "bond_dissociation_enthalpy_ev": 4.790}
{"bond": "C-H", "radicals_formed": "[CH]=CC(Cl)OC(=O)Cc1cccs1 + [H]", "bond_dissociation_enthalpy_ev": 4.868}
{"bond": "C-H", "radicals_formed": "C=CC(Cl)OC(=O)Cc1c[c]cs1 + [H]", "bond_dissociation_enthalpy_ev": 5.013}
{"bond": "C-H", "radicals_formed": "C=CC(Cl)OC(=O)Cc1[c]ccs1 + [H]", "bond_dissociation_enthalpy_ev": 5.023}
{"bond": "C-H", "radicals_formed": "C=CC(Cl)OC(=O)Cc1cc[c]s1 + [H]", "bond_dissociation_enthalpy_ev": 5.109}

**C=CC(F)OC(=O)CF**

{"bond": "C-O", "radicals_formed": "C=C[CH]F + [O]C(=O)CF", "bond_dissociation_enthalpy_ev": 3.487}
{"bond": "C-H", "radicals_formed": "C=C[C](F)OC(=O)CF + [H]", "bond_dissociation_enthalpy_ev": 3.921}
{"bond": "C-C", "radicals_formed": "C=CC(F)O[C]=O + [CH2]F", "bond_dissociation_enthalpy_ev": 3.938}
{"bond": "C-H", "radicals_formed": "C=CC(F)OC(=O)[CH]F + [H]", "bond_dissociation_enthalpy_ev": 4.062}
{"bond": "C-O", "radicals_formed": "C=CC([O])F + O=[C]CF", "bond_dissociation_enthalpy_ev": 4.136}
{"bond": "C-F", "radicals_formed": "C=C[CH]OC(=O)CF + [F]", "bond_dissociation_enthalpy_ev": 4.393}
{"bond": "C-F", "radicals_formed": "[CH2]C(=O)OC(F)C=C + [F]", "bond_dissociation_enthalpy_ev": 4.505}
{"bond": "C-C", "radicals_formed": "[CH]=C + O=C(CF)O[CH]F", "bond_dissociation_enthalpy_ev": 4.530}
{"bond": "C-H", "radicals_formed": "C=[C]C(F)OC(=O)CF + [H]", "bond_dissociation_enthalpy_ev": 4.852}
{"bond": "C-H", "radicals_formed": "[CH]=CC(F)OC(=O)CF + [H]", "bond_dissociation_enthalpy_ev": 4.856}

**C=CC(F)OC(=O)Cc1ccncc1**

{"bond": "C-O", "radicals_formed": "C=C[CH]F + [O]C(=O)Cc1ccncc1", "bond_dissociation_enthalpy_ev": 3.433}
{"bond": "C-C", "radicals_formed": "C=CC(F)O[C]=O + [CH2]c1ccncc1", "bond_dissociation_enthalpy_ev": 3.523}
{"bond": "C-H", "radicals_formed": "C=CC(F)OC(=O)[CH]c1ccncc1 + [H]", "bond_dissociation_enthalpy_ev": 3.745}
{"bond": "C-H", "radicals_formed": "C=C[C](F)OC(=O)Cc1ccncc1 + [H]", "bond_dissociation_enthalpy_ev": 3.879}
{"bond": "C-O", "radicals_formed": "C=CC([O])F + O=[C]Cc1ccncc1", "bond_dissociation_enthalpy_ev": 4.169}
{"bond": "C-C", "radicals_formed": "[CH2]C(=O)OC(F)C=C + [c]1ccncc1", "bond_dissociation_enthalpy_ev": 4.231}
{"bond": "C-F", "radicals_formed": "C=C[CH]OC(=O)Cc1ccncc1 + [F]", "bond_dissociation_enthalpy_ev": 4.392}
{"bond": "C-C", "radicals_formed": "[CH]=C + O=C(Cc1ccncc1)O[CH]F", "bond_dissociation_enthalpy_ev": 4.526}
{"bond": "C-H", "radicals_formed": "C=CC(F)OC(=O)Cc1c[c]ncc1 + [H]", "bond_dissociation_enthalpy_ev": 4.665}
{"bond": "C-H", "radicals_formed": "C=[C]C(F)OC(=O)Cc1ccncc1 + [H]", "bond_dissociation_enthalpy_ev": 4.841}
{"bond": "C-H", "radicals_formed": "[CH]=CC(F)OC(=O)Cc1ccncc1 + [H]", "bond_dissociation_enthalpy_ev": 4.854}
{"bond": "C-H", "radicals_formed": "C=CC(F)OC(=O)Cc1[c]cncc1 + [H]", "bond_dissociation_enthalpy_ev": 4.918}